Calculated bond strengths of c1ccc(CC2CCC(c3ccncc3)C2)cc1 (gas phase, 298.15 K, machine-learned potential, ±0.7 kcal/mol):

bond: radicals formed | bond dissociation enthalpy (kcal/mol)
C-C: [c]1ccccc1 + [CH2]C1CCC(c2ccncc2)C1 | 103.2
C-C: [CH2]c1ccccc1 + [CH]1CCC(c2ccncc2)C1 | 74.6
C-C: [CH]1CCC(Cc2ccccc2)C1 + [c]1ccncc1 | 99.4
C-H: [c]1ccc(CC2CCC(c3ccncc3)C2)cc1 + [H] | 112.9
C-H: [c]1cccc(CC2CCC(c3ccncc3)C2)c1 + [H] | 112.4
C-H: [c]1ccccc1CC1CCC(c2ccncc2)C1 + [H] | 112.4
C-H: [CH](c1ccccc1)C1CCC(c2ccncc2)C1 + [H] | 88.3
C-H: c1ccc(C[C]2CCC(c3ccncc3)C2)cc1 + [H] | 95.4
C-H: [CH]1CC(c2ccncc2)CC1Cc1ccccc1 + [H] | 96.6
C-H: [CH]1CC(Cc2ccccc2)CC1c1ccncc1 + [H] | 96.2
C-H: c1ccc(CC2CC[C](c3ccncc3)C2)cc1 + [H] | 83.0
C-H: [c]1cnccc1C1CCC(Cc2ccccc2)C1 + [H] | 112.8
C-H: [c]1cc(C2CCC(Cc3ccccc3)C2)ccn1 + [H] | 107.0
C-H: [CH]1C(Cc2ccccc2)CCC1c1ccncc1 + [H] | 96.6